# Dissociation curves of C=CCP and fluorobenzene, Fc1ccccc1, P···C (computed, gas phase, molecules kept rigid in the shapes that they have in contact, zero with the same shapes far apart, from a machine-learned potential, ±0.1 kcal/mol)

| distance (Å) | interaction energy (kcal/mol) |
| --- | --- |
| 3.32 | -1.9 |
| 3.52 | -3.4 |
| 3.72 | -3.8 |
| 3.92 | -3.6 |
| 4.12 | -3.2 |
| 4.42 | -2.5 |
| 4.72 | -1.9 |
| 5.22 | -1.1 |
| 5.72 | -0.7 |
| 6.72 | -0.3 |
| 7.72 | -0.1 |
| 9.72 | 0.0 |